Distorted molecules, calculated positions (Å) and forces (eV/Å, ±0.009). Atoms in the order of the SMILES, hydrogens last

N#CCc1ccc(-c2ccccc2)[nH]1

Energy above the relaxed shape: 0.384 eV

24
positions, forces
N -3.126 -3.035 -1.154 0.012 -0.002 0.017
C -2.641 -3.033 -0.104 -0.020 0.006 -0.024
C -2.009 -2.935 1.212 0.002 -0.016 0.012
C -0.868 -1.963 1.199 0.036 0.036 0.006
C 0.204 -1.843 2.051 -0.013 0.012 -0.024
C 0.945 -0.707 1.634 0.000 -0.004 -0.007
C 0.309 -0.168 0.534 0.155 0.107 0.174
C 0.655 0.974 -0.306 -1.286 -1.147 -1.573
C 0.208 1.066 -1.628 -0.260 -0.288 -0.281
C 0.540 2.163 -2.414 0.013 0.036 -0.016
C 1.335 3.180 -1.899 0.050 0.286 -0.297
C 1.792 3.093 -0.586 0.111 1.457 -2.012
C 1.417 2.009 0.101 2.069 -0.459 6.413
N -0.794 -0.947 0.288 -0.003 0.009 -0.021
H -2.778 -2.638 1.928 0.007 -0.002 -0.010
H -1.653 -3.921 1.506 -0.006 0.007 0.000
H 0.430 -2.499 2.874 0.002 -0.001 -0.002
H 1.863 -0.347 2.064 0.002 0.016 0.001
H -0.380 0.268 -2.061 -0.021 0.009 -0.057
H 0.186 2.215 -3.435 0.008 -0.004 0.024
H 1.596 4.031 -2.510 -0.021 0.009 -0.068
H 2.408 3.881 -0.175 -0.048 -0.167 0.134
H 1.786 1.955 1.231 -0.771 0.096 -2.375
H -1.456 -0.795 -0.453 -0.015 0.005 -0.013

CC(C)C[C@@H](N)C(=O)O

Energy above the relaxed shape: 0.438 eV

22
positions, forces
C 1.150 -1.702 0.365 -1.995 0.012 -1.472
C 0.947 -0.256 0.716 -1.430 -0.465 2.195
C 1.138 -0.125 2.261 1.151 2.281 -2.016
C -0.469 0.255 0.426 -0.721 -1.592 -0.546
C -0.927 0.167 -1.031 2.664 -0.863 -1.125
N -2.220 0.705 -1.220 -0.910 1.116 2.360
C 0.101 1.006 -1.884 -0.348 -1.041 0.071
O 1.166 0.603 -2.281 -0.337 -0.064 0.357
O -0.327 2.224 -2.144 -0.583 1.056 0.015
H 2.077 -2.036 0.683 1.744 -0.708 0.784
H 0.353 -2.341 0.772 0.247 0.182 0.186
H 1.116 -1.857 -0.713 0.065 0.045 -0.102
H 1.644 0.348 0.207 0.910 0.698 -0.513
H 2.130 -0.387 2.549 0.838 -0.322 0.120
H 0.484 -0.707 2.804 -1.628 -1.288 1.001
H 1.018 0.930 2.535 -0.133 -0.203 0.142
H -0.610 1.261 0.736 0.079 1.031 0.444
H -1.211 -0.357 0.982 0.450 0.227 0.029
H -0.793 -0.878 -1.411 -0.217 0.683 0.387
H -2.836 0.506 -0.427 0.436 0.211 -0.239
H -2.692 0.368 -1.994 -0.756 -0.781 -1.916
H -1.243 2.294 -1.787 0.477 -0.217 -0.165

NC(=O)C(=O)C(=O)C(=O)O

Energy above the relaxed shape: 0.313 eV

13
positions, forces
N 0.208 -2.524 -0.439 2.083 -0.660 1.100
C 0.541 -1.229 -0.213 0.031 -2.042 -0.194
O 1.563 -0.851 0.302 0.663 0.633 0.416
C -0.444 -0.246 -0.715 -0.654 0.576 -0.556
O -1.413 -0.520 -1.383 0.267 0.165 0.232
C -0.069 1.193 -0.352 -1.059 -0.736 0.578
O 0.312 2.003 -1.140 0.420 0.581 -0.525
C -0.369 1.550 1.108 0.126 -1.467 0.554
O -0.858 0.717 1.865 0.760 1.932 -1.251
O 0.058 2.770 1.392 -1.753 -1.622 3.841
H 0.881 -3.280 -0.133 -1.464 1.520 -0.666
H -0.639 -2.722 -0.904 -0.706 -0.357 -0.387
H 0.381 3.164 0.641 1.283 1.477 -3.142

N#Cc1ccc(CC(F)F)cc1

Energy above the relaxed shape: 2.461 eV

19
positions, forces
N 2.266 4.292 -0.667 -0.012 -0.023 0.004
C 1.757 3.256 -0.566 -0.001 0.008 0.003
C 1.129 1.972 -0.445 0.003 0.012 0.006
C 1.867 0.877 0.003 -0.032 0.018 -0.049
C 1.255 -0.364 0.105 -0.042 -0.181 0.001
C -0.088 -0.529 -0.232 -0.318 0.063 0.297
C -0.745 -1.876 -0.099 0.014 -0.221 -3.680
C -1.700 -2.064 0.920 6.119 2.225 10.566
F -2.577 -1.146 1.187 -2.899 0.918 -1.666
F -2.035 -3.259 1.284 -2.114 -2.488 -1.463
C -0.816 0.575 -0.674 0.005 0.010 0.011
C -0.218 1.821 -0.783 0.009 -0.009 -0.011
H 2.909 1.002 0.261 -0.010 -0.013 0.001
H 1.831 -1.216 0.442 -0.018 0.017 0.034
H -1.442 -2.058 -0.916 0.624 0.068 -1.651
H 0.004 -2.668 -0.108 -0.316 -0.026 0.249
H -0.934 -1.808 2.083 -1.015 -0.384 -2.646
H -1.860 0.458 -0.931 0.001 0.016 -0.013
H -0.781 2.674 -1.130 -0.001 -0.009 0.006

C1CC(C2COOC2)C1

Energy above the relaxed shape: 0.493 eV

21
positions, forces
C -0.367 -2.422 0.604 -1.174 -3.177 -0.135
C -0.683 -1.113 1.270 -0.198 1.319 0.725
C -0.270 -0.453 -0.054 -0.480 2.945 -0.821
C 0.492 0.919 -0.027 -2.105 -1.604 -1.160
C -0.387 2.011 0.498 0.298 1.797 1.873
O -0.254 3.108 -0.408 0.143 0.437 1.117
O -0.182 2.441 -1.639 -0.001 -0.380 -1.560
C 0.822 1.466 -1.414 -0.986 -1.221 -0.629
C 0.476 -1.693 -0.411 1.796 -0.749 -1.426
H 0.120 -3.228 1.194 -0.349 0.533 -0.273
H -1.296 -2.905 0.100 1.438 0.924 0.842
H -1.683 -0.906 1.676 0.329 -0.203 -0.185
H 0.069 -0.829 2.027 -0.270 -0.327 -0.129
H -1.126 -0.282 -0.740 0.185 -0.340 0.431
H 1.339 0.779 0.539 2.042 -0.122 1.307
H -0.104 2.431 1.508 -0.060 -0.510 -1.057
H -1.423 1.761 0.566 -0.769 -0.545 -0.155
H 0.711 0.716 -2.235 0.087 0.570 0.665
H 1.791 1.896 -1.441 0.949 0.554 -0.089
H 0.473 -2.041 -1.461 -0.210 0.164 0.481
H 1.554 -1.624 -0.142 -0.666 -0.066 0.180

C[S@@](=O)[C@H](Cl)COc1ccccc1

Energy above the relaxed shape: 0.303 eV

24
positions, forces
C -2.930 2.667 -0.283 -0.003 0.011 0.020
S -1.335 2.481 -1.088 0.013 -0.011 -0.022
O -0.307 2.875 -0.094 0.005 0.004 0.005
C -1.266 0.652 -1.109 -0.009 0.002 -0.008
Cl -2.478 0.033 -2.244 0.004 -0.002 -0.003
C -1.389 0.039 0.275 -0.048 -0.011 0.000
O -0.798 -1.240 0.326 -0.102 0.255 0.000
C 0.572 -1.304 0.367 -0.235 -1.732 -0.109
C 1.413 -0.199 0.459 0.056 -0.269 -0.009
C 2.792 -0.404 0.508 0.021 0.040 -0.003
C 3.329 -1.680 0.462 -0.329 -0.077 -0.015
C 2.473 -2.777 0.366 -1.700 -0.593 -0.115
C 1.046 -2.661 0.309 4.680 5.471 0.516
H -3.132 3.735 -0.266 0.000 0.009 0.003
H -2.862 2.290 0.735 0.002 -0.008 0.005
H -3.696 2.150 -0.856 -0.004 -0.005 -0.010
H -0.287 0.437 -1.533 -0.003 0.003 0.005
H -0.940 0.715 1.005 0.003 0.014 0.010
H -2.436 -0.113 0.522 -0.008 0.007 0.003
H 1.032 0.813 0.490 -0.036 -0.040 -0.005
H 3.443 0.456 0.579 -0.008 -0.003 0.000
H 4.399 -1.827 0.498 -0.029 -0.028 0.000
H 2.877 -3.779 0.327 0.170 -0.021 0.009
H 0.423 -3.429 0.237 -2.438 -3.019 -0.275